Conformers (computed, gas phase, atoms numbered as in the SMILES, hydrogens last, ±0.4 kJ/mol)

C[C@H](O[N+](=O)[O-])c1ccc(C(F)(F)F)cc1

conformer,shape,energy above the lowest (kJ/mol)
1,C1-C2-O3-N4 168°; C2-O3-N4-O5 -8°; C1-C2-C7-C8 -107°; C9-C10-C11-F12 -95°,0.00
2,C1-C2-O3-N4 77°; C2-O3-N4-O5 7°; C1-C2-C7-C8 -107°; C9-C10-C11-F12 88°,5.37
3,C1-C2-O3-N4 -71°; C2-O3-N4-O5 -176°; C1-C2-C7-C8 176°; C9-C10-C11-F12 -26°,13.07

C[C@H](O[N+](=O)[O-])c1cccs1

conformer,shape,energy above the lowest (kJ/mol)
1,C1-C2-O3-N4 164°; C2-O3-N4-O5 -11°; C1-C2-C7-C8 -134°,0.00
2,C1-C2-O3-N4 168°; C2-O3-N4-O5 171°; C1-C2-C7-C8 73°,2.82
3,C1-C2-O3-N4 77°; C2-O3-N4-O5 -175°; C1-C2-C7-C8 -134°,3.97
4,C1-C2-O3-N4 -70°; C2-O3-N4-O5 -175°; C1-C2-C7-C8 -5°,12.33

C[C@H](O[N+](=O)[O-])c1ccncc1

conformer,shape,energy above the lowest (kJ/mol)
1,C1-C2-O3-N4 169°; C2-O3-N4-O5 173°; C1-C2-C7-C8 -99°,0.00
2,C1-C2-O3-N4 78°; C2-O3-N4-O5 -175°; C1-C2-C7-C8 -105°,5.57
3,C1-C2-O3-N4 -70°; C2-O3-N4-O5 -178°; C1-C2-C7-C8 171°,12.77

C[C@H]([SiH3])O[N+](=O)[O-]

conformer,shape,energy above the lowest (kJ/mol)
1,C1-C2-O4-N5 -77°; C2-O4-N5-O6 174°,0.00
2,C1-C2-O4-N5 79°; C2-O4-N5-O6 -174°,2.79
3,C1-C2-O4-N5 -160°; C2-O4-N5-O6 -177°,6.03

CC[C@H](C)O[N+](=O)[O-]

conformer,shape,energy above the lowest (kJ/mol)
1,C1-C2-C3-C4 -177°; C2-C3-O5-N6 -160°; C3-O5-N6-O7 4°,0.00
2,C1-C2-C3-C4 -69°; C2-C3-O5-N6 -78°; C3-O5-N6-O7 -5°,2.13
3,C1-C2-C3-C4 -65°; C2-C3-O5-N6 -161°; C3-O5-N6-O7 5°,2.33
4,C1-C2-C3-C4 58°; C2-C3-O5-N6 -77°; C3-O5-N6-O7 -6°,3.21
5,C1-C2-C3-C4 177°; C2-C3-O5-N6 65°; C3-O5-N6-O7 -180°,11.45

CCCCO[N+](=O)[O-]

conformer,shape,energy above the lowest (kJ/mol)
1,C1-C2-C3-C4 176°; C2-C3-C4-O5 64°; C3-C4-O5-N6 -179°; C4-O5-N6-O7 -1°,0.00
2,C1-C2-C3-C4 -180°; C2-C3-C4-O5 -179°; C3-C4-O5-N6 180°; C4-O5-N6-O7 0°,0.51
3,C1-C2-C3-C4 -179°; C2-C3-C4-O5 -59°; C3-C4-O5-N6 -79°; C4-O5-N6-O7 -5°,1.21
4,C1-C2-C3-C4 178°; C2-C3-C4-O5 -178°; C3-C4-O5-N6 -80°; C4-O5-N6-O7 177°,1.38
5,C1-C2-C3-C4 59°; C2-C3-C4-O5 60°; C3-C4-O5-N6 -180°; C4-O5-N6-O7 180°,1.64